Conformers of CC(=O)C[C@H](Cl)C(=O)O (computed, isolated molecules, atoms numbered as in the SMILES, hydrogens last, from a machine-learned potential, ±0.1 kcal/mol):

| conformer | shape | energy above the lowest (kcal/mol) |
| --- | --- | --- |
| 1 | C1-C2-C4-C5 -170°; C2-C4-C5-Cl6 -177°; C4-C5-C7-O8 22°; C5-C7-O9-H16 -179° | 0.00 |
| 2 | C1-C2-C4-C5 -175°; C2-C4-C5-Cl6 180°; C4-C5-C7-O8 -150°; C5-C7-O9-H16 179° | 1.59 |
| 3 | C1-C2-C4-C5 157°; C2-C4-C5-Cl6 -72°; C4-C5-C7-O8 9°; C5-C7-O9-H16 -179° | 1.63 |
| 4 | C1-C2-C4-C5 -165°; C2-C4-C5-Cl6 68°; C4-C5-C7-O8 -44°; C5-C7-O9-H16 178° | 2.26 |
| 5 | C1-C2-C4-C5 -159°; C2-C4-C5-Cl6 53°; C4-C5-C7-O8 -112°; C5-C7-O9-H16 -8°; hydrogen bond O9-H···O3 1.75 Å | 2.41 |

16
CC(=O)C[C@H](Cl)C(=O)O conformer 1, 0.00 kcal/mol
C 1.81 1.76 -0.06
C 0.56 1.02 0.32
O -0.49 1.59 0.55
C 0.66 -0.49 0.40
C -0.71 -1.11 0.54
Cl -0.56 -2.88 0.73
C -1.55 -0.86 -0.69
O -1.10 -0.60 -1.77
O -2.86 -0.99 -0.44
H 2.04 1.53 -1.10
H 1.67 2.82 0.06
H 2.65 1.41 0.54
H 1.16 -0.87 -0.49
H 1.28 -0.75 1.26
H -1.24 -0.75 1.42
H -3.32 -0.84 -1.27

16
CC(=O)C[C@H](Cl)C(=O)O conformer 2, 1.59 kcal/mol
C -0.60 0.21 2.37
C 0.21 0.23 1.11
O 1.37 -0.12 1.07
C -0.50 0.70 -0.15
C 0.39 0.57 -1.37
Cl -0.51 1.13 -2.81
C 0.85 -0.85 -1.66
O 1.89 -1.12 -2.20
O -0.06 -1.76 -1.28
H -1.36 -0.57 2.29
H 0.04 0.01 3.22
H -1.12 1.15 2.50
H -0.79 1.74 -0.02
H -1.42 0.13 -0.28
H 1.28 1.18 -1.29
H 0.31 -2.62 -1.52

16
CC(=O)C[C@H](Cl)C(=O)O conformer 3, 1.63 kcal/mol
C 0.63 2.12 1.64
C -0.04 0.82 1.31
O -0.60 0.15 2.15
C -0.02 0.40 -0.14
C -0.18 -1.10 -0.30
Cl 1.31 -1.93 0.22
C -0.45 -1.49 -1.74
O -0.39 -0.73 -2.67
O -0.80 -2.78 -1.85
H 0.40 2.42 2.65
H 1.71 2.00 1.52
H 0.32 2.90 0.93
H 0.89 0.74 -0.64
H -0.86 0.90 -0.64
H -0.97 -1.47 0.34
H -0.94 -2.95 -2.79

16
CC(=O)C[C@H](Cl)C(=O)O conformer 4, 2.26 kcal/mol
C 2.27 -1.04 0.45
C 0.83 -0.59 0.42
O -0.02 -1.11 1.10
C 0.49 0.53 -0.54
C -0.86 1.15 -0.25
Cl -0.84 2.02 1.30
C -1.96 0.10 -0.37
O -1.97 -0.68 -1.29
O -2.92 0.19 0.55
H 2.37 -1.91 1.08
H 2.62 -1.25 -0.56
H 2.89 -0.23 0.84
H 0.49 0.12 -1.55
H 1.26 1.30 -0.50
H -1.09 1.90 -1.01
H -3.55 -0.51 0.34